## Conformers, calculated (gas phase, atoms numbered as in the SMILES, hydrogens last, ±0.1 kcal/mol)

### O=C(O)N(O)[C@@H]1CO1

conformer  shape                                                                                                 relative energy (kcal/mol)
1          O1-C2-O3-H9 1°; O1-C2-N4-O5 -9°; C2-N4-O5-H10 -2°; C2-N4-C6-C7 154°; hydrogen bond O5-H···O1 1.97 Å   0.00
2          O1-C2-O3-H9 1°; O1-C2-N4-O5 171°; C2-N4-O5-H10 -84°; C2-N4-C6-C7 175°                                 0.51
3          O1-C2-O3-H9 -1°; O1-C2-N4-O5 -12°; C2-N4-O5-H10 7°; C2-N4-C6-C7 -71°; hydrogen bond O5-H···O1 1.95 Å  1.62
4          O1-C2-O3-H9 -1°; O1-C2-N4-O5 -21°; C2-N4-O5-H10 113°; C2-N4-C6-C7 -77°                                2.33
5          O1-C2-O3-H9 -2°; O1-C2-N4-O5 8°; C2-N4-O5-H10 -1°; C2-N4-C6-C7 32°; hydrogen bond O5-H···O1 1.92 Å    2.65

### O=C(O)N(O)CF

conformer  shape                                                                                                     relative energy (kcal/mol)
1          O1-C2-O3-H8 1°; O1-C2-N4-O5 -10°; C2-N4-O5-H9 1°; C2-N4-C6-F7 66°; hydrogen bond O5-H···O1 1.98 Å         0.00
2          O1-C2-O3-H8 1°; O1-C2-N4-O5 173°; C2-N4-O5-H9 -77°; C2-N4-C6-F7 84°                                       0.94
3          O1-C2-O3-H8 -173°; O1-C2-N4-O5 169°; C2-N4-O5-H9 118°; C2-N4-C6-F7 69°; hydrogen bond O3-H···O5 1.92 Å    1.67
4          O1-C2-O3-H8 -175°; O1-C2-N4-O5 167°; C2-N4-O5-H9 126°; C2-N4-C6-F7 -143°; hydrogen bond O3-H···O5 1.93 Å  1.72

### O=C(O)N(O)CO

conformer  shape                                                                                                                                                      relative energy (kcal/mol)
1          O1-C2-O3-H8 1°; O1-C2-N4-O5 -12°; C2-N4-O5-H9 7°; C2-N4-C6-O7 65°; N4-C6-O7-H12 65°; hydrogen bond O5-H···O1 1.95 Å                                        0.00
2          O1-C2-O3-H8 1°; O1-C2-N4-O5 161°; C2-N4-O5-H9 -76°; C2-N4-C6-O7 70°; N4-C6-O7-H12 -79°                                                                     1.42
3          O1-C2-O3-H8 -1°; O1-C2-N4-O5 -10°; C2-N4-O5-H9 8°; C2-N4-C6-O7 -142°; N4-C6-O7-H12 -66°; hydrogen bond O5-H···O1 1.97 Å                                    2.21
4          O1-C2-O3-H8 -173°; O1-C2-N4-O5 160°; C2-N4-O5-H9 127°; C2-N4-C6-O7 -76°; N4-C6-O7-H12 64°; hydrogen bond O3-H···O5 1.96 Å; hydrogen bond O7-H···O1 2.15 Å  2.85

### O=C(O)N(O)S

conformer  shape                                                                                              relative energy (kcal/mol)
1          O1-C2-O3-H7 -2°; O1-C2-N4-O5 -9°; C2-N4-O5-H8 7°; C2-N4-S6-H9 75°; hydrogen bond O5-H···O1 1.95 Å  0.00
2          O1-C2-O3-H7 0°; O1-C2-N4-O5 7°; C2-N4-O5-H8 -2°; C2-N4-S6-H9 118°; hydrogen bond O5-H···O1 1.94 Å  0.12
3          O1-C2-O3-H7 0°; O1-C2-N4-O5 158°; C2-N4-O5-H8 107°; C2-N4-S6-H9 69°                                1.15
4          O1-C2-O3-H7 0°; O1-C2-N4-O5 165°; C2-N4-O5-H8 106°; C2-N4-S6-H9 -112°                              2.14

### O=C(O)N(O)c1ccc(C(F)(F)F)cc1

conformer  shape                                                                                                                          relative energy (kcal/mol)
1          O1-C2-O3-H16 0°; O1-C2-N4-O5 0°; C2-N4-O5-H17 1°; C2-N4-C6-C7 1°; C8-C9-C10-F11 -32°; hydrogen bond O5-H···O1 1.87 Å           0.00
2          O1-C2-O3-H16 0°; O1-C2-N4-O5 180°; C2-N4-O5-H17 2°; C2-N4-C6-C7 -179°; C8-C9-C10-F11 30°                                       1.62
3          O1-C2-O3-H16 174°; O1-C2-N4-O5 -170°; C2-N4-O5-H17 -120°; C2-N4-C6-C7 51°; C8-C9-C10-F11 143°; hydrogen bond O3-H···O5 1.91 Å  1.66

### O=C(O)N(OC(F)(F)F)[N+](=O)[O-]

conformer  shape                                                                                                                         relative energy (kcal/mol)
1          O1-C2-O3-H13 177°; O1-C2-N4-O5 -20°; C2-N4-O5-C6 119°; N4-O5-C6-F7 -62°; C2-N4-N10-O11 139°; hydrogen bond O3-H···O12 1.72 Å  0.00
2          O1-C2-O3-H13 -1°; O1-C2-N4-O5 136°; C2-N4-O5-C6 134°; N4-O5-C6-F7 -63°; C2-N4-N10-O11 114°                                    1.37
3          O1-C2-O3-H13 -1°; O1-C2-N4-O5 -31°; C2-N4-O5-C6 130°; N4-O5-C6-F7 178°; C2-N4-N10-O11 -72°                                    2.03
4          O1-C2-O3-H13 -173°; O1-C2-N4-O5 148°; C2-N4-O5-C6 140°; N4-O5-C6-F7 55°; C2-N4-N10-O11 108°; hydrogen bond O3-H···O5 2.03 Å   3.68